Torsional energies, computed (gas phase, the rest relaxed at each angle, atoms numbered as in the SMILES, hydrogens last, ±0.004 eV)

C[C@@H](Cl)[N+](=O)[O-]

| C1-C2-N4-O5 angle (degrees) | energy (eV) |
| --- | --- |
| -150 | 0.061 |
| -120 | 0.026 |
| -90 | 0.003 |
| -60 | 0.001 |
| -30 | 0.013 |
| 0 | 0.042 |
| 30 | 0.062 |
| 60 | 0.026 |
| 90 | 0.002 |
| 120 | 0.001 |
| 150 | 0.013 |
| 180 | 0.044 |

N#CCCc1ccc(F)cc1

| C3-C4-C5-C6 angle (degrees) | energy (eV) |
| --- | --- |
| -150 | 0.057 |
| -120 | 0.019 |
| -90 | 0.000 |
| -60 | 0.019 |
| -30 | 0.058 |
| 0 | 0.060 |
| 30 | 0.058 |
| 60 | 0.019 |
| 90 | 0.000 |
| 120 | 0.019 |
| 150 | 0.057 |
| 180 | 0.060 |

c1c[nH]c(-c2ccco2)c1

| N3-C4-C5-C6 angle (degrees) | energy (eV) |
| --- | --- |
| -150 | 0.027 |
| -120 | 0.104 |
| -90 | 0.167 |
| -60 | 0.134 |
| -30 | 0.071 |
| 0 | 0.052 |
| 30 | 0.071 |
| 60 | 0.134 |
| 90 | 0.167 |
| 120 | 0.104 |
| 150 | 0.027 |
| 180 | 0.000 |

O=C(O)CCl

| O1-C2-C4-Cl5 angle (degrees) | energy (eV) |
| --- | --- |
| -150 | 0.021 |
| -120 | 0.016 |
| -90 | 0.026 |
| -60 | 0.046 |
| -30 | 0.020 |
| 0 | 0.000 |
| 30 | 0.020 |
| 60 | 0.046 |
| 90 | 0.026 |
| 120 | 0.016 |
| 150 | 0.021 |
| 180 | 0.027 |

C=CCCC

| C2-C3-C4-C5 angle (degrees) | energy (eV) |
| --- | --- |
| -150 | 0.060 |
| -120 | 0.140 |
| -90 | 0.055 |
| -60 | 0.006 |
| -30 | 0.113 |
| 0 | 0.213 |
| 30 | 0.113 |
| 60 | 0.006 |
| 90 | 0.055 |
| 120 | 0.140 |
| 150 | 0.060 |
| 180 | 0.000 |

C[S@@](=O)[C@@H]1CSCS1

| C1-S2-C4-C5 angle (degrees) | energy (eV) |
| --- | --- |
| -150 | 0.077 |
| -120 | 0.198 |
| -90 | 0.119 |
| -60 | 0.067 |
| -30 | 0.316 |
| 0 | 0.387 |
| 30 | 0.289 |
| 60 | 0.148 |
| 90 | 0.172 |
| 120 | 0.266 |
| 150 | 0.152 |
| 180 | 0.000 |